# Geometry (computed, isolated molecules, Å, at the energy minimum)

## c1ccc(C[C@H]2CCN(c3ccccc3)C2)cc1, C17H19N

Rotational constants (GHz): 0.778, 0.231, 0.191

37
c1ccc(C[C@H]2CCN(c3ccccc3)C2)cc1
C -0.37 2.32 -4.15
C 0.97 2.57 -3.85
C 1.42 2.44 -2.54
C 0.56 2.06 -1.52
C 1.07 1.87 -0.12
C 1.82 0.55 0.07
C 2.31 0.39 1.51
C 1.08 -0.13 2.27
N 0.25 -0.72 1.23
C -0.74 -1.63 1.52
C -1.31 -2.43 0.51
C -2.34 -3.31 0.81
C -2.83 -3.42 2.11
C -2.27 -2.63 3.11
C -1.24 -1.75 2.82
C 0.89 -0.65 -0.07
C -0.78 1.81 -1.84
C -1.24 1.94 -3.14
H -0.72 2.42 -5.17
H 1.65 2.88 -4.63
H 2.46 2.65 -2.31
H 1.75 2.69 0.13
H 0.24 1.92 0.59
H 2.64 0.49 -0.64
H 3.10 -0.36 1.55
H 2.69 1.32 1.93
H 1.35 -0.87 3.03
H 0.54 0.68 2.78
H -0.94 -2.37 -0.50
H -2.76 -3.92 0.02
H -3.64 -4.11 2.33
H -2.64 -2.70 4.12
H -0.84 -1.14 3.62
H 1.46 -1.57 -0.30
H 0.15 -0.52 -0.86
H -1.46 1.51 -1.05
H -2.28 1.74 -3.37

## O=C(N[C@H]1CCOC1)N[C@H](Cc1c[nH]nn1)[C@@H]1CCCCO1, C14H23N5O3

Rotational constants (GHz): 0.323, 0.226, 0.151

45
O=C(N[C@H]1CCOC1)N[C@H](Cc1c[nH]nn1)[C@@H]1CCCCO1
O 2.50 -1.33 -1.68
C 1.56 -0.75 -1.13
N 0.56 -1.40 -0.49
C 0.43 -2.84 -0.64
C -0.63 -3.37 0.33
C -1.87 -3.58 -0.57
O -1.56 -2.99 -1.82
C -0.17 -3.20 -2.00
N 1.50 0.63 -1.14
C 0.88 1.50 -0.13
C 1.24 1.09 1.31
C 2.71 1.10 1.54
C 3.70 0.28 1.06
N 4.84 0.80 1.58
N 4.59 1.87 2.34
N 3.30 2.06 2.31
C -0.61 1.71 -0.35
C -1.15 2.97 0.30
C -2.65 3.10 0.04
C -3.37 1.83 0.46
C -2.71 0.63 -0.18
O -1.33 0.57 0.14
H -0.28 -0.87 -0.29
H 1.41 -3.29 -0.50
H -0.32 -4.30 0.78
H -0.82 -2.65 1.12
H -2.77 -3.11 -0.19
H -2.07 -4.65 -0.71
H 0.03 -4.26 -2.23
H 0.19 -2.58 -2.81
H 2.35 0.99 -1.54
H 1.33 2.48 -0.31
H 0.79 1.80 2.00
H 0.82 0.11 1.52
H 3.70 -0.57 0.40
H 5.78 0.48 1.47
H -0.78 1.77 -1.44
H -0.96 2.93 1.38
H -0.61 3.84 -0.10
H -3.05 3.97 0.56
H -2.81 3.27 -1.03
H -4.42 1.86 0.18
H -3.31 1.72 1.55
H -2.82 0.67 -1.27
H -3.14 -0.31 0.17

## O=C(N[C@H]1CCOC1)N[C@@H](Cc1c[nH]nn1)[C@H]1CCCCO1, C14H23N5O3

Rotational constants (GHz): 0.404, 0.141, 0.115

45
O=C(N[C@H]1CCOC1)N[C@@H](Cc1c[nH]nn1)[C@H]1CCCCO1
O 2.49 0.71 0.02
C 1.68 0.05 0.65
N 2.03 -0.71 1.74
C 3.44 -0.97 1.97
C 3.64 -1.63 3.34
C 3.91 -3.11 3.00
O 3.58 -3.26 1.62
C 3.99 -2.04 1.02
N 0.34 0.01 0.35
C -0.22 1.02 -0.55
C 0.23 0.76 -1.99
C -0.39 1.70 -2.97
C -0.89 1.46 -4.22
N -1.30 2.67 -4.66
N -1.09 3.62 -3.73
N -0.54 3.03 -2.71
C -1.74 1.00 -0.39
C -2.43 -0.24 -0.93
C -3.93 -0.18 -0.62
C -4.15 0.07 0.87
C -3.36 1.29 1.31
O -1.98 1.14 1.01
H 1.42 -1.50 1.93
H 3.97 -0.02 1.87
H 2.75 -1.51 3.96
H 4.48 -1.19 3.88
H 3.31 -3.81 3.56
H 4.97 -3.36 3.15
H 5.08 -1.98 0.97
H 3.57 -1.98 0.02
H -0.26 -0.15 1.15
H 0.13 2.01 -0.25
H -0.02 -0.27 -2.26
H 1.31 0.85 -2.01
H -0.97 0.57 -4.82
H -1.72 2.93 -5.53
H -2.13 1.89 -0.89
H -1.99 -1.13 -0.47
H -2.28 -0.30 -2.00
H -4.42 -1.10 -0.93
H -4.38 0.64 -1.18
H -5.20 0.22 1.09
H -3.81 -0.80 1.45
H -3.42 1.44 2.38
H -3.74 2.18 0.81

## O=C(N[C@H]1CCOC1)N[C@@H](Cc1c[nH]nn1)[C@@H]1CCCCO1, C14H23N5O3

Rotational constants (GHz): 0.290, 0.200, 0.132

45
O=C(N[C@H]1CCOC1)N[C@@H](Cc1c[nH]nn1)[C@@H]1CCCCO1
O -1.69 0.52 -0.89
C -0.53 0.13 -0.85
N 0.27 0.08 -1.97
C -0.38 0.23 -3.27
C 0.68 0.31 -4.38
C 0.59 -1.06 -5.08
O -0.16 -1.89 -4.21
C -1.15 -1.03 -3.67
N 0.08 -0.30 0.29
C -0.52 -0.11 1.60
C -0.65 -1.44 2.33
C -1.56 -2.41 1.65
C -2.46 -2.22 0.63
N -3.00 -3.44 0.45
N -2.49 -4.34 1.29
N -1.61 -3.72 2.02
C 0.29 0.89 2.40
C 0.25 2.30 1.83
C 1.18 3.22 2.61
C 2.57 2.61 2.69
C 2.49 1.20 3.22
O 1.63 0.39 2.43
H 1.01 -0.60 -1.95
H -1.02 1.10 -3.22
H 1.66 0.49 -3.96
H 0.46 1.13 -5.07
H 1.55 -1.53 -5.25
H 0.07 -0.97 -6.04
H -1.63 -1.53 -2.82
H -1.91 -0.79 -4.42
H 1.08 -0.40 0.29
H -1.51 0.31 1.43
H -1.02 -1.26 3.34
H 0.34 -1.90 2.44
H -2.72 -1.35 0.04
H -3.70 -3.73 -0.22
H -0.09 0.91 3.43
H -0.78 2.66 1.85
H 0.56 2.26 0.78
H 1.21 4.21 2.15
H 0.79 3.35 3.62
H 3.02 2.59 1.69
H 3.23 3.20 3.33
H 3.46 0.70 3.21
H 2.12 1.20 4.25

## FC(F)(F)O[C@H]1N[C@H]1Oc1ccccc1, C9H8F3NO2

Rotational constants (GHz): 1.555, 0.291, 0.261

23
FC(F)(F)O[C@H]1N[C@H]1Oc1ccccc1
F -4.33 0.58 -1.04
C -3.24 0.95 -1.68
F -2.70 -0.11 -2.27
F -3.60 1.79 -2.66
O -2.41 1.54 -0.80
C -1.16 1.91 -1.32
N -0.18 2.27 -0.33
C -0.03 1.01 -1.06
O -0.34 -0.18 -0.42
C 0.65 -0.70 0.39
C 1.81 -0.01 0.72
C 2.74 -0.63 1.56
C 2.51 -1.90 2.06
C 1.33 -2.57 1.72
C 0.40 -1.98 0.88
H -1.23 2.53 -2.20
H -0.55 2.09 0.59
H 0.82 0.95 -1.72
H 1.99 0.99 0.36
H 3.64 -0.10 1.82
H 3.23 -2.37 2.71
H 1.15 -3.57 2.10
H -0.51 -2.48 0.60

## FC(F)(F)Oc1cncnc1, C5H3F3N2O

Rotational constants (GHz): 2.955, 0.693, 0.622

14
FC(F)(F)Oc1cncnc1
F 0.84 -3.00 -1.64
C 0.97 -1.76 -1.20
F 2.07 -1.69 -0.45
F 1.15 -0.96 -2.25
O -0.15 -1.46 -0.51
C -0.28 -0.21 0.06
C 0.64 0.83 0.01
N 0.37 1.99 0.61
C -0.79 2.10 1.24
N -1.73 1.16 1.35
C -1.47 0.00 0.75
H 1.58 0.74 -0.50
H -0.99 3.04 1.72
H -2.21 -0.79 0.81